Isomers (computed, isolated molecules, 298.15 K)

**C9H18NO2P (±0.01 eV)**

| isomer | enthalpy above the lowest of these (eV) |
| --- | --- |
| CP(C)(=O)[C@@H]1CCC[C@@H](C(N)=O)C1 | 0.000 |
| CP(C)(=O)[C@@H]1CCC[C@H](C(N)=O)C1 | 0.015 |

**C11H12N2 (±0.02 eV)**

| isomer | enthalpy above the lowest of these (eV) |
| --- | --- |
| CCc1ccc2ccc(N)nc2c1 | 0.000 |
| NCc1cccc2ccc(N)cc12 | 0.389 |
| CCc1nc(-c2ccccc2)c[nH]1 | 0.397 |
| CC(C)c1ncnc2ccccc12 | 0.401 |
| CN(C)c1ccnc2ccccc12 | 1.001 |
| C=Cc1ccc2c(CN)c[nH]c2c1 | 1.174 |
| Nc1cc2cccc(C3CC3)c2[nH]1 | 1.286 |
| c1ccc(CNc2cc[nH]c2)cc1 | 1.313 |
| Nc1ccc(C2C=CNC=C2)cc1 | 1.445 |
| N#CC[C@@H]1C[C@@H]1c1ccc(N)cc1 | 1.589 |
| N#Cc1cccc(NCC2CC2)c1 | 1.891 |
| C(=C\C1CC1)/C=N/c1ccncc1 | 2.663 |

**C9H15NO (±0.009 eV)**

| isomer | enthalpy above the lowest of these (eV) |
| --- | --- |
| CC[C@@H]1NC(=O)[C@H]1C1CCC1 | 0.000 |
| CC[C@@H]1NC(=O)[C@@H]1C1CCC1 | 0.069 |

**C6H10N4O3 (±0.02 eV)**

| isomer | enthalpy above the lowest of these (eV) |
| --- | --- |
| CO[C@@H](O)COc1cnc(N)nn1 | 0.000 |
| C=C(c1noc(O)n1)N(CN)CO | 0.411 |

**C13H11N (±0.03 eV)**

| isomer | enthalpy above the lowest of these (eV) |
| --- | --- |
| CCc1ccc2cccc(C#N)c2c1 | 0.000 |
| CCc1cccc2ccc(C#N)cc12 | 0.057 |
| C=Cc1ccc(-c2ccncc2)cc1 | 0.795 |
| C#Cc1cccc2ccc(CN)cc12 | 1.678 |
| C#Cc1ccc2cccc(CN)c2c1 | 1.732 |
| C#Cc1cc2cccc(C3CC3)c2[nH]1 | 2.543 |

**C11H20N2O (±0.01 eV)**

| isomer | enthalpy above the lowest of these (eV) |
| --- | --- |
| CO[C@@H]1CCCC[C@](C#N)(CN)CC1 | 0.000 |
| CO[C@@H]1CCCC[C@@](C#N)(CN)CC1 | 0.048 |

**C10H18N2OS (±0.03 eV)**

| isomer | enthalpy above the lowest of these (eV) |
| --- | --- |
| NC(=O)[C@@H]1C[C@H]2CCC[C@@H]2[C@@H](N)CS1 | 0.000 |
| O=C(N[C@@H]1CCCCN1)[C@H]1CCSC1 | 0.298 |
| C1NC[C@@H]2CS[C@H]3COCC[C@@H]3[C@@H]2N1 | 1.233 |

**C5H2ClF3S (±0.02 eV)**

| isomer | enthalpy above the lowest of these (eV) |
| --- | --- |
| FC(F)(F)c1cscc1Cl | 0.000 |
| FC(F)(F)c1ccc(Cl)s1 | 0.119 |